**Conformers (computed, isolated molecules, atoms numbered as in the SMILES, hydrogens last, ±0.4 kJ/mol)**

CP(C)COCc1ccc(N)cc1

| conformer | shape | relative energy (kJ/mol) |
| --- | --- | --- |
| 1 | C1-P2-C4-O5 53°; P2-C4-O5-C6 -170°; C4-O5-C6-C7 68°; O5-C6-C7-C8 -127°; C9-C10-N11-H26 156° | 0.0 |
| 2 | C1-P2-C4-O5 -53°; P2-C4-O5-C6 172°; C4-O5-C6-C7 -68°; O5-C6-C7-C8 -53°; C9-C10-N11-H26 -156° | 0.0 |
| 3 | C1-P2-C4-O5 53°; P2-C4-O5-C6 -172°; C4-O5-C6-C7 67°; O5-C6-C7-C8 -120°; C9-C10-N11-H26 26° | 0.0 |
| 4 | C1-P2-C4-O5 51°; P2-C4-O5-C6 178°; C4-O5-C6-C7 -177°; O5-C6-C7-C8 -119°; C9-C10-N11-H26 26° | 3.2 |

CS(=O)(=O)COCBr

| conformer | shape | relative energy (kJ/mol) |
| --- | --- | --- |
| 1 | C1-S2-C5-O6 61°; S2-C5-O6-C7 87°; C5-O6-C7-Br8 73° | 0.0 |
| 2 | C1-S2-C5-O6 59°; S2-C5-O6-C7 178°; C5-O6-C7-Br8 71° | 9.5 |
| 3 | C1-S2-C5-O6 99°; S2-C5-O6-C7 -63°; C5-O6-C7-Br8 -63° | 12.2 |
| 4 | C1-S2-C5-O6 -173°; S2-C5-O6-C7 85°; C5-O6-C7-Br8 70° | 12.9 |

15
CS(=O)(=O)COCBr conformer 1, 0.0 kJ/mol
C -2.0575 0.6074 -0.1277
S -0.9926 -0.7776 -0.3669
O -1.4484 -1.5325 -1.4950
O -0.7964 -1.4103 0.9061
C 0.5596 -0.0218 -0.8532
O 1.0665 0.8198 0.1470
C 1.8443 0.1820 1.1037
Br 3.6038 -0.3215 0.3922
H -2.9923 0.1998 0.2494
H -1.6084 1.2730 0.6036
H -2.2158 1.1038 -1.0807
H 1.2298 -0.8499 -1.0959
H 0.3718 0.5726 -1.7441
H 1.3984 -0.7376 1.4663
H 2.0371 0.8929 1.8952

15
CS(=O)(=O)COCBr conformer 2, 9.5 kJ/mol
C -0.8857 1.8991 -0.3589
S 0.3363 1.3704 0.7951
O -0.1030 1.6791 2.1228
O 1.6179 1.8006 0.3311
C 0.2545 -0.4102 0.6759
O 0.5323 -0.7831 -0.6508
C 0.5481 -2.1445 -0.8509
Br -1.2506 -2.9432 -0.7528
H -0.6164 1.5349 -1.3455
H -1.8565 1.5277 -0.0435
H -0.8650 2.9857 -0.3299
H 1.0045 -0.7821 1.3798
H -0.7436 -0.7253 0.9855
H 0.8970 -2.3335 -1.8567
H 1.1300 -2.6758 -0.1013

15
CS(=O)(=O)COCBr conformer 3, 12.2 kJ/mol
C -0.1054 -1.3894 -1.1771
S 0.9247 0.0373 -1.0150
O 2.0072 -0.2862 -0.1339
O 1.1666 0.5441 -2.3332
C -0.1200 1.2803 -0.2057
O 0.0577 1.4150 1.1737
C -0.2325 0.3184 1.9551
Br -2.1320 -0.2092 1.8645
H 0.5273 -2.1509 -1.6276
H -0.4557 -1.7115 -0.2001
H -0.9389 -1.1521 -1.8322
H 0.1900 2.2173 -0.6603
H -1.1577 1.0578 -0.4666
H 0.3272 -0.5681 1.6734
H -0.0586 0.5972 2.9851

15
CS(=O)(=O)COCBr conformer 4, 12.9 kJ/mol
C 0.3496 0.0407 2.2949
S -0.3907 0.7333 0.8495
O -1.7233 1.1398 1.1734
O 0.5289 1.6714 0.2708
C -0.4713 -0.6999 -0.2477
O -0.8876 -0.3112 -1.5239
C 0.1192 0.1399 -2.3641
Br 1.3092 -1.3233 -2.9324
H 0.3870 0.8511 3.0194
H -0.2776 -0.7638 2.6698
H 1.3527 -0.3039 2.0607
H 0.5116 -1.1772 -0.2622
H -1.2221 -1.3728 0.1593
H -0.3533 0.5018 -3.2665
H 0.7677 0.8741 -1.9010

CS(=O)(=O)COCC=O

| conformer | shape | relative energy (kJ/mol) |
| --- | --- | --- |
| 1 | C1-S2-C5-O6 -60°; S2-C5-O6-C7 -86°; C5-O6-C7-C8 -71°; O6-C7-C8-O9 5° | 0.0 |
| 2 | C1-S2-C5-O6 61°; S2-C5-O6-C7 85°; C5-O6-C7-C8 176°; O6-C7-C8-O9 -171° | 5.3 |
| 3 | C1-S2-C5-O6 -59°; S2-C5-O6-C7 -85°; C5-O6-C7-C8 178°; O6-C7-C8-O9 -3° | 6.6 |
| 4 | C1-S2-C5-O6 59°; S2-C5-O6-C7 87°; C5-O6-C7-C8 79°; O6-C7-C8-O9 -174° | 7.9 |
| 5 | C1-S2-C5-O6 -60°; S2-C5-O6-C7 160°; C5-O6-C7-C8 -74°; O6-C7-C8-O9 4° | 10.5 |

17
CS(=O)(=O)COCC=O conformer 1, 0.0 kJ/mol
C 1.5731 1.4266 1.4106
S 0.1283 1.5790 0.4099
O 0.5486 1.6660 -0.9617
O -0.7272 2.5832 0.9692
C -0.6970 0.0013 0.6354
O 0.1017 -1.0657 0.2143
C 0.0040 -1.3693 -1.1586
C -1.3102 -1.9996 -1.5430
O -2.2395 -2.1501 -0.7916
H 2.1473 2.3347 1.2442
H 2.1312 0.5533 1.0865
H 1.2765 1.3487 2.4526
H -1.6430 0.0891 0.0992
H -0.8956 -0.1133 1.6988
H 0.7993 -2.0820 -1.3798
H 0.1701 -0.4871 -1.7853
H -1.3675 -2.3148 -2.6008

17
CS(=O)(=O)COCC=O conformer 2, 5.3 kJ/mol
C -1.9151 -0.0307 -1.4371
S -1.0555 1.2581 -0.5935
O -1.9766 2.3076 -0.2730
O 0.1470 1.5406 -1.3245
C -0.5944 0.4858 0.9622
O 0.2331 -0.6211 0.7878
C 1.6165 -0.3097 0.6779
C 2.3618 -1.6169 0.5903
O 3.5623 -1.6833 0.6449
H -2.1499 0.3653 -2.4220
H -1.2602 -0.8934 -1.5176
H -2.8256 -0.2670 -0.8943
H -0.1360 1.2870 1.5492
H -1.5170 0.1621 1.4406
H 1.9603 0.2422 1.5568
H 1.8201 0.2858 -0.2140
H 1.7291 -2.5124 0.4664

17
CS(=O)(=O)COCC=O conformer 3, 6.6 kJ/mol
C -0.8938 -2.1489 0.4204
S -1.3756 -0.8352 -0.6523
O -2.0485 -1.3749 -1.7965
O -2.0030 0.1815 0.1456
C 0.2001 -0.1933 -1.2300
O 1.0024 0.2538 -0.1830
C 0.7446 1.5821 0.2116
C 1.6281 1.9528 1.3689
O 2.3957 1.2065 1.9160
H -0.4193 -2.9305 -0.1656
H -0.2229 -1.7518 1.1771
H -1.8127 -2.5137 0.8727
H 0.7099 -1.0118 -1.7347
H -0.0581 0.5839 -1.9555
H 0.9439 2.2796 -0.6118
H -0.2969 1.7189 0.5197
H 1.5060 3.0010 1.6972

17
CS(=O)(=O)COCC=O conformer 4, 7.9 kJ/mol
C -0.2914 2.0052 -1.5445
S 0.9760 1.2159 -0.6060
O 1.5009 0.1355 -1.3912
O 1.8504 2.2108 -0.0600
C 0.0757 0.5092 0.7801
O -0.9143 -0.3839 0.3675
C -0.4561 -1.7178 0.1862
C -0.3307 -2.4362 1.5127
O 0.1376 -3.5398 1.6151
H 0.1959 2.3744 -2.4436
H -0.7033 2.8284 -0.9681
H -1.0502 1.2696 -1.7942
H 0.8492 0.0592 1.4100
H -0.3921 1.3354 1.3123
H 0.4874 -1.7551 -0.3577
H -1.2142 -2.2270 -0.4071
H -0.7208 -1.8837 2.3885

CS(=O)(=O)COCCC(=O)O

| conformer | shape | relative energy (kJ/mol) |
| --- | --- | --- |
| 1 | C1-S2-C5-O6 -61°; S2-C5-O6-C7 -83°; C5-O6-C7-C8 -155°; O6-C7-C8-C9 68°; C7-C8-C9-O10 23° | 0.0 |
| 2 | C1-S2-C5-O6 59°; S2-C5-O6-C7 111°; C5-O6-C7-C8 -81°; O6-C7-C8-C9 84°; C7-C8-C9-O10 10° | 1.7 |
| 3 | C1-S2-C5-O6 -61°; S2-C5-O6-C7 -89°; C5-O6-C7-C8 -180°; O6-C7-C8-C9 177°; C7-C8-C9-O10 -4° | 3.8 |
| 4 | C1-S2-C5-O6 -46°; S2-C5-O6-C7 -108°; C5-O6-C7-C8 69°; O6-C7-C8-C9 61°; C7-C8-C9-O10 1° | 4.5 |
| 5 | C1-S2-C5-O6 -57°; S2-C5-O6-C7 -88°; C5-O6-C7-C8 -84°; O6-C7-C8-C9 -66°; C7-C8-C9-O10 -32° | 6.3 |

CS(=O)(=O)COCCCl

| conformer | shape | relative energy (kJ/mol) |
| --- | --- | --- |
| 1 | C1-S2-C5-O6 61°; S2-C5-O6-C7 83°; C5-O6-C7-C8 161°; O6-C7-C8-Cl9 -68° | 0.0 |
| 2 | C1-S2-C5-O6 55°; S2-C5-O6-C7 83°; C5-O6-C7-C8 -114°; O6-C7-C8-Cl9 -58° | 1.5 |
| 3 | C1-S2-C5-O6 57°; S2-C5-O6-C7 72°; C5-O6-C7-C8 43°; O6-C7-C8-Cl9 55° | 2.8 |
| 4 | C1-S2-C5-O6 -59°; S2-C5-O6-C7 -88°; C5-O6-C7-C8 -86°; O6-C7-C8-Cl9 -178° | 3.7 |
| 5 | C1-S2-C5-O6 -57°; S2-C5-O6-C7 -112°; C5-O6-C7-C8 79°; O6-C7-C8-Cl9 177° | 4.4 |

18
CS(=O)(=O)COCCCl conformer 1, 0.0 kJ/mol
C 0.1513 2.4425 0.8334
S -0.8357 1.7005 -0.4266
O -1.0870 2.6644 -1.4570
O -1.9252 1.0174 0.2123
C 0.2608 0.4602 -1.1253
O 0.6631 -0.4900 -0.1955
C -0.2599 -1.5526 0.0154
C 0.4846 -2.6936 0.6503
Cl 1.6601 -3.4171 -0.4767
H 0.9900 2.9576 0.3745
H 0.4835 1.6660 1.5164
H -0.4992 3.1493 1.3428
H 1.1412 0.9832 -1.4946
H -0.2980 0.0389 -1.9666
H -0.6921 -1.8640 -0.9387
H -1.0664 -1.2288 0.6756
H 1.0389 -2.3570 1.5214
H -0.2099 -3.4769 0.9390

18
CS(=O)(=O)COCCCl conformer 2, 1.5 kJ/mol
C 2.0356 0.4853 0.7620
S 0.6126 1.5013 0.5314
O 1.0115 2.8753 0.4436
O -0.3806 1.0989 1.4899
C 0.0327 1.0197 -1.1014
O -0.1824 -0.3470 -1.2201
C -1.4369 -0.8394 -0.7560
C -1.2774 -1.7419 0.4427
Cl -0.2187 -3.1287 0.0689
H 2.3799 0.6799 1.7747
H 2.7943 0.7706 0.0390
H 1.7467 -0.5561 0.6439
H 0.8081 1.3124 -1.8069
H -0.8619 1.6283 -1.2634
H -2.0915 -0.0117 -0.4751
H -1.8860 -1.3913 -1.5813
H -0.8404 -1.2103 1.2801
H -2.2457 -2.1453 0.7280

18
CS(=O)(=O)COCCCl conformer 3, 2.8 kJ/mol
C -0.7462 2.4333 -0.3811
S -0.7004 0.8662 -1.1891
O -1.7495 0.0525 -0.6378
O -0.6146 1.0684 -2.6051
C 0.8687 0.1728 -0.6592
O 1.0035 0.0768 0.7217
C 0.2453 -0.9223 1.4019
C 0.2160 -2.2765 0.7367
Cl 1.8573 -2.9068 0.4425
H -0.6430 2.2791 0.6891
H -1.7171 2.8618 -0.6173
H 0.0522 3.0576 -0.7717
H 1.6471 0.8424 -1.0193
H 0.9471 -0.7791 -1.1907
H -0.7894 -0.5960 1.5222
H 0.7199 -0.9960 2.3770
H -0.2902 -2.9774 1.3944
H -0.3067 -2.2569 -0.2144

18
CS(=O)(=O)COCCCl conformer 4, 3.7 kJ/mol
C -0.1302 2.3485 -1.3924
S 0.6752 1.7413 0.0542
O -0.2492 1.8317 1.1477
O 1.9789 2.3292 0.1533
C 0.9242 0.0017 -0.3251
O -0.2760 -0.6571 -0.5843
C -0.9203 -1.1944 0.5724
C -0.3621 -2.5716 0.8647
Cl -1.2112 -3.2595 2.2692
H -1.0270 1.7598 -1.5613
H -0.3842 3.3841 -1.1799
H 0.5547 2.2880 -2.2331
H 1.4749 -0.3904 0.5345
H 1.5551 -0.0425 -1.2112
H -0.8053 -0.5281 1.4259
H -1.9771 -1.2649 0.3294
H -0.5157 -3.2396 0.0232
H 0.6954 -2.5362 1.1125

CS(=O)(=O)COCCF

| conformer | shape | relative energy (kJ/mol) |
| --- | --- | --- |
| 1 | C1-S2-C5-O6 -53°; S2-C5-O6-C7 -82°; C5-O6-C7-C8 174°; O6-C7-C8-F9 -69° | 0.0 |
| 2 | C1-S2-C5-O6 60°; S2-C5-O6-C7 88°; C5-O6-C7-C8 90°; O6-C7-C8-F9 -68° | 0.0 |
| 3 | C1-S2-C5-O6 -60°; S2-C5-O6-C7 -88°; C5-O6-C7-C8 -178°; O6-C7-C8-F9 177° | 5.4 |
| 4 | C1-S2-C5-O6 -58°; S2-C5-O6-C7 -73°; C5-O6-C7-C8 -41°; O6-C7-C8-F9 -55° | 5.4 |
| 5 | C1-S2-C5-O6 -59°; S2-C5-O6-C7 -88°; C5-O6-C7-C8 -88°; O6-C7-C8-F9 -180° | 8.7 |

18
CS(=O)(=O)COCCF conformer 1, 0.0 kJ/mol
C 1.1307 1.9287 0.7435
S -0.5710 1.5278 0.9730
O -1.2487 1.7478 -0.2735
O -1.0528 2.1467 2.1731
C -0.5266 -0.2431 1.2916
O 0.1714 -0.9520 0.3189
C -0.5835 -1.2582 -0.8506
C 0.3573 -1.8723 -1.8425
F 1.2458 -0.9148 -2.3025
H 1.1501 2.9861 0.4912
H 1.6682 1.7472 1.6699
H 1.5230 1.3291 -0.0732
H -1.5770 -0.5365 1.3855
H -0.0207 -0.3737 2.2462
H -1.3716 -1.9772 -0.6032
H -1.0341 -0.3569 -1.2652
H -0.1982 -2.2567 -2.6971
H 0.9378 -2.6720 -1.3851

18
CS(=O)(=O)COCCF conformer 2, 0.0 kJ/mol
C 2.4102 1.2329 0.1476
S 1.2275 0.5575 1.2690
O 1.4667 -0.8552 1.3629
O 1.1865 1.3661 2.4520
C -0.3317 0.8056 0.4132
O -0.3523 0.1567 -0.8225
C -0.7977 -1.1974 -0.7805
C -2.2848 -1.2874 -0.9762
F -2.9422 -0.7392 0.1185
H 3.3851 1.0206 0.5794
H 2.2531 2.3046 0.0671
H 2.2998 0.7379 -0.8129
H -0.4377 1.8767 0.2508
H -1.0994 0.4624 1.1084
H -0.3038 -1.7102 -1.6051
H -0.4919 -1.6729 0.1508
H -2.5920 -2.3293 -1.0650
H -2.5956 -0.7294 -1.8577

18
CS(=O)(=O)COCCF conformer 3, 5.4 kJ/mol
C -1.7063 1.8172 0.4227
S -0.0552 1.6237 1.0139
O -0.0689 0.6275 2.0463
O 0.5106 2.9176 1.2592
C 0.8073 0.9486 -0.4109
O 0.2775 -0.2676 -0.8313
C 0.8377 -1.4041 -0.1780
C 0.1724 -2.6061 -0.8020
F 0.7303 -3.7456 -0.2515
H -2.2873 2.1590 1.2755
H -1.7169 2.5609 -0.3689
H -2.0674 0.8544 0.0736
H 1.8543 0.8856 -0.1001
H 0.7061 1.6772 -1.2136
H 1.9158 -1.4400 -0.3556
H 0.6500 -1.3699 0.8942
H 0.3365 -2.6262 -1.8778
H -0.8963 -2.6121 -0.5955

18
CS(=O)(=O)COCCF conformer 4, 5.4 kJ/mol
C -1.6738 -1.5263 -1.2048
S -0.4752 -1.5357 0.0894
O -0.8362 -2.5271 1.0594
O 0.8289 -1.5580 -0.5156
C -0.6955 0.0697 0.8634
O -0.5232 1.1365 -0.0113
C 0.8048 1.4555 -0.4319
C 1.8523 1.3762 0.6451
F 1.4988 2.1745 1.7217
H -1.5200 -2.4485 -1.7599
H -2.6678 -1.5038 -0.7679
H -1.4968 -0.6615 -1.8378
H -0.0153 0.0668 1.7183
H -1.7204 0.1047 1.2277
H 0.7277 2.4767 -0.7973
H 1.1176 0.7997 -1.2463
H 1.9976 0.3606 1.0076
H 2.7963 1.7400 0.2401